Bonds broken and formed (computed, isolated molecules, 298.15 K, bond dissociation enthalpies in kcal/mol, ±0.6 kcal/mol)

COc1ccc(CCCC=O)cc1 + hydrogen chloride, Cl → O=CCCCc1ccc(Cl)cc1 + methanol, CO; broken C-O in COc1ccc(CCCC=O)cc1 101.7, Cl-H in hydrogen chloride, Cl 103.0; formed C-Cl in O=CCCCc1ccc(Cl)cc1 97.2, O-H in methanol, CO 104.7; ΔH 204.7 - 201.9 = 2.8 kcal/mol

CCc1ccc2c(C(N)=O)c[nH]c2c1 + methane, C → methylamine, CN + CCc1ccc2c(C=O)c[nH]c2c1; broken N-C in CCc1ccc2c(C(N)=O)c[nH]c2c1 96.3, C-H in methane, C 104.7; formed N-C in methylamine, CN 84.2, C-H in CCc1ccc2c(C=O)c[nH]c2c1 90.0; ΔH 201.0 - 174.2 = 26.8 kcal/mol